**Calculated conformers (isolated molecules, atoms numbered as in the SMILES, hydrogens last, ±0.1 kcal/mol)**

O=C[C@@H](/C=C/c1ccc(Cl)cc1)B(O)O:

conformer  shape                                                                                                                                energy above the lowest (kcal/mol)
1          O1-C2-C3-C4 -120°; C2-C3-C4-C5 26°; C4-C5-C6-C7 11°; C2-C3-B13-O14 -6°; C3-B13-O14-H24 2°; hydrogen bond O14-H···O1 1.90 Å           0.00
2          O1-C2-C3-C4 -176°; C2-C3-C4-C5 -110°; C4-C5-C6-C7 -162°; C2-C3-B13-O14 -147°; C3-B13-O14-H24 -179°; hydrogen bond O15-H···O1 1.97 Å  0.24
3          O1-C2-C3-C4 -173°; C2-C3-C4-C5 -113°; C4-C5-C6-C7 4°; C2-C3-B13-O14 32°; C3-B13-O14-H24 -5°; hydrogen bond O14-H···O1 1.95 Å         0.31
4          O1-C2-C3-C4 139°; C2-C3-C4-C5 -129°; C4-C5-C6-C7 -5°; C2-C3-B13-O14 -50°; C3-B13-O14-H24 -178°                                       5.95

O=C[C@@H](/C=C\c1ccc(Cl)cc1)B(O)O:

conformer  shape                                                                                                                           energy above the lowest (kcal/mol)
1          O1-C2-C3-C4 -88°; C2-C3-C4-C5 -115°; C4-C5-C6-C7 49°; C2-C3-B13-O14 157°; C3-B13-O14-H24 178°; hydrogen bond O15-H···O1 1.93 Å  0.00
2          O1-C2-C3-C4 -59°; C2-C3-C4-C5 -150°; C4-C5-C6-C7 64°; C2-C3-B13-O14 153°; C3-B13-O14-H24 1°; hydrogen bond O15-H···O1 2.05 Å    1.94
3          O1-C2-C3-C4 124°; C2-C3-C4-C5 -102°; C4-C5-C6-C7 -145°; C2-C3-B13-O14 -78°; C3-B13-O14-H24 -4°                                  4.05

O=C[C@@H](/C=C/c1ccc(Cl)cc1)c1ccco1:

conformer  shape                                                                       energy above the lowest (kcal/mol)
1          O1-C2-C3-C4 12°; C2-C3-C4-C5 138°; C4-C5-C6-C7 -180°; C2-C3-C13-C14 124°    0.00
2          O1-C2-C3-C4 94°; C2-C3-C4-C5 124°; C4-C5-C6-C7 10°; C2-C3-C13-C14 125°      0.38
3          O1-C2-C3-C4 115°; C2-C3-C4-C5 -104°; C4-C5-C6-C7 -165°; C2-C3-C13-C14 107°  0.43
4          O1-C2-C3-C4 2°; C2-C3-C4-C5 -127°; C4-C5-C6-C7 166°; C2-C3-C13-C14 -117°    0.44
5          O1-C2-C3-C4 102°; C2-C3-C4-C5 107°; C4-C5-C6-C7 -165°; C2-C3-C13-C14 -14°   0.72